**Proton affinities of CCCC=NC[N+](=O)[O-] (calculated, gas phase, 298.15 K, machine-learned potential, ±2 kJ/mol)**

ion formed	atom	proton affinity (kJ/mol)
CCCC=[NH+]C[N+](=O)[O-]	N	884